**Tautomeric equilibria (computed, isolated molecules, 298.15 K, machine-learned potential, ±0.02 eV)**

tautomer A: tautomer B; ΔH (A to B) (eV); ΔG (A to B) (eV); B at equilibrium (%)
O=CCC=CC(=O)CC(=O)O: O=C(O)CC(=O)C=CC=CO; 0.073; 0.090; 3
O=CCC=CC(=O)CC(=O)O: O=CC=CC=C(O)CC(=O)O; 0.049; 0.079; 4
O=CCC=CC(=O)CC(=O)O: O=CC=CCC(O)=CC(=O)O; -0.190; -0.145; >99
O=CCC=CC(=O)CC1CC1: O=CCC=CC(O)=CC1CC1; 0.291; 0.304; <1
O=CCC=CC(=O)CC1CC1: O=C(C=CC=CO)CC1CC1; 0.111; 0.134; <1
O=CCC=CC(=O)CC1CC1: O=CC=CC=C(O)CC1CC1; 0.043; 0.081; 4
O=CCC=CC(=O)CC1CC1: OC=CC=CC(O)=CC1CC1; 0.403; 0.439; <1
O=CCC=CC(=O)CCl: OC=CC=CC(O)=CCl; 0.297; 0.328; <1
O=CCC=CC(=O)CCl: O=CC=CC=C(O)CCl; 0.103; 0.112; 1
O=CCC=CC(=O)CCl: O=CC=CCC(=O)CCl; -0.086; -0.101; 98
O=CCC=CC(=O)CCl: O=C(C=CC=CO)CCl; 0.059; 0.060; 9
O=CCC=CC(=O)CS: O=C(C=CC=CO)CS; 0.100; 0.110; 1
O=CCC=CC(=O)CS: O=CCC=CC(O)C=S; 0.653; 0.663; <1
O=CCC=CC(=O)CS: O=CC=CCC(O)C=S; 0.451; 0.478; <1
O=CCC=CC(=O)CS: O=CC=CCC(O)=CS; 0.151; 0.166; <1
O=CCC=CC(=O)C[N+](=O)[O-]: O=CC=CCC(=O)C=[N+]([O-])O; 0.254; 0.267; <1
O=CCC=CC(=O)C[N+](=O)[O-]: O=C(C=CC=CO)C=[N+]([O-])O; 0.426; 0.442; <1
O=CCC=CC(=O)C[N+](=O)[O-]: O=[N+]([O-])C=C(O)C=CC=CO; -0.015; 0.050; 13
O=CCC=CC(=O)C[N+](=O)[O-]: O=CC=CCC(O)=C=[N+]([O-])O; 1.879; 1.917; <1
O=CCC=CC(=O)Cc1ccccc1: O=CC=CC=C(O)Cc1ccccc1; 0.064; 0.079; 4
O=CCC=CC(=O)Cc1ccccc1: O=C(C=CC=CO)Cc1ccccc1; 0.094; 0.102; 2
O=CCC=CC(=O)Cc1ccccc1: O=CC=CCC(=O)Cc1ccccc1; -0.098; -0.087; 97
O=CCC=CC(=O)Cc1ccccc1: O=CCC=CC(O)=Cc1ccccc1; 0.240; 0.243; <1
C#CC(O)=CC(=O)CS(C)(=O)=O: C#CC(=O)CC(=O)CS(C)(=O)=O; 0.139; 0.101; 2
C#CC(O)=CC(=O)CS(C)(=O)=O: C#CC(O)=CC(O)=CS(C)(=O)=O; 0.324; 0.339; <1
C#CC(O)=CC(=O)CS(C)(=O)=O: C#CC(=O)CC(O)=CS(C)(=O)=O; 0.345; 0.328; <1
C#CC(O)=CC(=O)CS(C)(=O)=O: C#CC(=O)C=C(O)CS(C)(=O)=O; 0.032; 0.032; 22
C#CC(O)=CC(=O)Cc1ccncc1: C#CC(=O)C=C(O)Cc1ccncc1; -0.003; -0.008; 58
C#CC(O)=CC(=O)Cc1ccncc1: C#CC(=O)CC(O)=Cc1ccncc1; 0.410; 0.394; <1
C#CC(O)=CC(=O)Cc1ccncc1: C#CC(=O)CC(=O)Cc1ccncc1; 0.162; 0.122; <1
C#CC(O)=CC(=O)Cc1ccncc1: C#CC(O)=CC(=O)C=C1C=CNC=C1; 0.388; 0.400; <1